# Effects of one substituent, calculated (gas phase, 298.15 K, ±1.9 kJ/mol)

## Bond dissociation enthalpy

substituent,molecule,product,bond dissociation enthalpy (kJ/mol)
bromo,NCCCBr,NC[CH]CBr + [H],404.6
nitro,NCCC[N+](=O)[O-],NC[CH]C[N+](=O)[O-] + [H],415.7
difluoromethyl,NCCCC(F)F,NC[CH]CC(F)F + [H],416.0
dimethylamino,CN(C)CCCN,CN(C)C[CH]CN + [H],418.4
hydroxy,NCCCO,NC[CH]CO + [H],422.4

substituent,molecule,product,bond dissociation enthalpy (kJ/mol)
cyclopropyl,O=P(O)(O)OCCC1CC1,[CH2]OP(=O)(O)O + [CH2]C1CC1,369.3
carboxy,O=C(O)CCOP(=O)(O)O,[CH2]C(=O)O + [CH2]OP(=O)(O)O,374.6
ethyl,CCCCOP(=O)(O)O,[CH2]CC + [CH2]OP(=O)(O)O,380.0
H,CCOP(=O)(O)O,[CH3] + [CH2]OP(=O)(O)O,382.7
hydroxymethyl,O=P(O)(O)OCCCO,[CH2]OP(=O)(O)O + [CH2]CO,400.1

## Proton affinity

substituent,molecule,product,proton affinity (kJ/mol)
bromo,CP(C)COC(=N)CBr,CP(C)C[OH+]C(=N)CBr,765.6
vinyl,C=CCC(=N)OCP(C)C,C=CCC(=N)[OH+]CP(C)C,786.5
H,CC(=N)OCP(C)C,CC(=N)[OH+]CP(C)C,791.2
cyclopropyl,CP(C)COC(=N)CC1CC1,CP(C)C[OH+]C(=N)CC1CC1,815.2
phenyl,CP(C)COC(=N)Cc1ccccc1,CP(C)C[OH+]C(=N)Cc1ccccc1,816.9